# Isomers, calculated (gas phase, 298.15 K)

## C5H9NO3S (±0.2 kcal/mol)

isomer: ΔH relative to the lowest isomer listed (kcal/mol)
CS/C(CCC(=O)O)=N/O: 0.0
CS/C(CCC(=O)O)=N\O: 2.5

## C11H14Cl2F4N4O3 (±0.3 kcal/mol)

O[C@H]([C@H]1CCC[C@@H](F)[C@@H]1Cl)[C@@H](C(F)(F)F)[C@](O)(Cl)Oc1nn[nH]n1: 0.0
O[C@H]([C@H]1CCC[C@@H](F)[C@H]1Cl)[C@@H](C(F)(F)F)[C@](O)(Cl)Oc1nn[nH]n1: 0.3
O[C@H]([C@H]1CCC[C@H](F)[C@@H]1Cl)[C@@H](C(F)(F)F)[C@](O)(Cl)Oc1nn[nH]n1: 1.3
O[C@H]([C@H]1CCC[C@H](F)[C@@H]1Cl)[C@H](C(F)(F)F)[C@](O)(Cl)Oc1nn[nH]n1: 2.1

## C18H22N2O2 (±0.3 kcal/mol)

CCO[C@H]1C[C@H](CN)[C@@H]1NC(=O)c1ccc2ccccc2c1: 0.0
CCO[C@H]1C[C@H](CN)[C@H]1NC(=O)c1ccc2ccccc2c1: 0.4
CCO[C@H]1C[C@@H](CN)[C@H]1NC(=O)c1ccc2ccccc2c1: 0.8
CCO[C@H]1C[C@@H](CN)[C@@H]1NC(=O)c1ccc2ccccc2c1: 2.1

## C12H21N3O5 (±0.9 kcal/mol)

CC(=O)N[C@]1(C(=O)O)CCO[C@@H](CO[C@@H]2CCNC2)N1: 0.0
COC(=O)[C@H]1[C@H]2OCCC[C@H]2[C@H](NN)CC[C@@H]1[N+](=O)[O-]: 82.2

## C6H10O5S (±0.5 kcal/mol)

CS[C@H](O)C(=O)OCOC(C)=O: 0.0
COC(=O)[C@H](O)C(=O)C[S@@](C)=O: 26.8
CS(=O)(=O)/C=C/C(=O)OCCO: 30.7
C=C[C@H](OC(=O)CO)S(C)(=O)=O: 30.8

## C9H12O3 (±0.5 kcal/mol)

COc1ccc(CO)cc1OC: 0.0
CC(C)(CC=O)Oc1ccoc1: 5.6
C=C[C@@]1(C(=O)OC)[C@H]2CCO[C@H]21: 13.4
C#C[C@H]1COCC[C@@H]1C(=O)OC: 14.8